Geometry (computed, isolated molecules, Å, at the energy minimum)

24
C10H10N4
C -1.378 2.066 -0.776
H -1.446 -1.065 2.411
C 0.705 3.170 -1.191
C -0.727 1.327 0.228
C 1.252 2.389 -0.191
N 0.565 1.476 0.511
C 1.334 -1.795 0.933
H 1.312 3.886 -1.723
H 2.299 2.483 0.067
C -0.044 -1.588 0.899
C 1.148 -3.405 -0.640
C -0.224 -3.192 -0.693
H -0.849 -3.764 -1.366
H -2.261 0.061 0.531
C -0.726 -0.562 1.767
H 1.957 -1.197 1.584
N -1.448 0.431 0.997
H 0.006 -0.057 2.391
N -0.829 -2.287 0.075
H -2.430 1.907 -0.971
C -0.649 2.994 -1.486
H 1.618 -4.151 -1.266
H -1.123 3.576 -2.264
N 1.940 -2.705 0.172
SMILES: c1ccc(NCc2cnccn2)nc1

20
C6H12O2
H 2.673 0.391 2.159
H -2.132 -0.812 -0.389
C -0.835 -0.263 -2.656
C 0.900 0.280 0.954
C -1.390 -0.051 -0.148
C 1.815 -0.263 2.029
H -1.868 0.732 0.437
H 0.100 2.006 0.614
H 1.276 -0.318 2.974
H -0.324 0.259 -3.458
H -0.343 -1.215 -2.452
H -1.859 -0.490 -2.954
H -0.686 -0.997 1.638
H 0.128 -1.569 0.188
C -0.853 0.578 -1.410
C -0.262 -0.677 0.685
H 2.168 -1.261 1.768
O -0.416 1.714 -1.401
H 1.472 0.409 0.029
O 0.436 1.547 1.393
SMILES: CC(=O)CC[C@H](C)O

22
C6H14FN
H 2.151 1.134 0.941
F -1.960 -0.665 -1.075
H 0.334 1.630 -0.494
C 1.465 0.489 1.492
H -2.323 1.232 -2.774
H -1.034 1.255 0.541
H 1.941 -0.389 -1.097
N -1.811 1.497 -1.946
C 1.347 -1.047 -0.460
C -0.325 0.821 -0.171
C 0.519 -0.247 0.543
H 0.287 -1.902 1.908
H 0.714 -1.665 -1.098
H -0.935 -0.645 2.101
H -0.436 0.001 -2.175
H 2.057 -0.222 2.070
H -1.033 -1.763 0.741
H 0.906 1.110 2.194
C -0.348 -1.199 1.367
H 2.033 -1.711 0.066
H -2.456 1.882 -1.270
C -1.093 0.404 -1.406
SMILES: CC(C)(C)C[C@H](N)F

30
C14H10N4O2
C -0.550 1.276 0.107
H -1.292 4.207 0.709
N -0.990 3.370 0.245
H -0.014 4.216 -4.178
N 0.202 2.285 -3.486
C 0.524 0.028 -2.813
C -0.412 -0.110 0.580
O 0.540 -0.871 -2.015
H -0.745 -0.897 -0.092
C 0.068 -3.325 3.885
H -0.352 -1.223 4.124
N -0.947 2.216 0.946
H -0.150 -3.571 4.915
C -0.534 4.111 -2.107
H -0.766 5.160 -2.004
C -0.051 -2.012 3.451
O 0.882 -0.125 -4.083
C 0.774 -3.994 1.684
C 0.638 -2.685 1.235
H 0.790 0.758 -4.491
C -0.115 3.584 -3.307
H 1.116 -4.758 1.000
C -0.634 3.206 -1.046
C 0.482 -4.320 3.004
H 0.884 -2.426 0.213
C 0.210 -1.692 2.119
H 0.588 -5.339 3.347
C 0.106 1.435 -2.474
N 0.080 -0.339 1.731
C -0.331 1.837 -1.200
SMILES: O=C(O)c1nccc2[nH]nc(/C=N/c3ccccc3)c12

26
C12H9NO4
C 2.260 1.588 -1.722
C 1.361 0.403 1.854
H 2.149 -0.325 2.034
C -1.093 0.386 1.322
C 0.846 1.490 -2.079
C -2.217 -0.183 0.743
O 3.121 -0.209 -0.368
C 2.478 0.809 -0.441
H -1.165 1.359 1.790
C -0.888 -2.108 0.093
C 0.229 -1.522 0.674
H 1.183 -2.030 0.636
O 1.734 2.599 0.930
H -3.175 0.314 0.752
H -1.362 1.254 -2.533
O -4.304 -1.372 -0.502
N -3.273 -2.028 -0.490
C -0.329 1.355 -2.308
H 1.134 0.946 2.768
C -2.090 -1.423 0.136
O -3.152 -3.147 -0.965
C 0.135 -0.278 1.295
H 2.527 2.631 -1.553
H 2.894 1.163 -2.497
C 1.834 1.400 0.823
H -0.838 -3.071 -0.391
SMILES: C#CCC(=O)C(=O)Cc1ccc([N+](=O)[O-])cc1

23
C8H11N3O
N -1.393 0.216 -0.301
C -2.455 0.574 2.155
C -0.887 -0.037 -1.504
C 0.468 -0.257 -1.721
H 2.689 -0.946 -4.280
C -0.173 0.392 3.117
C 0.985 -0.538 -3.087
N -1.017 0.570 1.954
O 0.222 -0.586 -4.033
C -0.527 0.267 0.721
H 1.563 0.029 1.320
H 2.789 -1.583 -2.613
H -1.577 -0.077 -2.336
H -0.728 0.708 3.995
H 0.721 1.009 3.047
H 3.006 0.127 -2.886
N 1.337 -0.231 -0.697
H -2.939 1.085 1.331
H -2.669 1.097 3.084
H 0.131 -0.650 3.254
C 2.465 -0.751 -3.237
H -2.862 -0.440 2.213
C 0.854 0.020 0.504
SMILES: CC(=O)c1cnc(N(C)C)cn1